Conformers of CCC#C[C@@H]1CCc2cnn(COc3nnno3)c2[C@@H]1O (computed, gas phase, atoms numbered as in the SMILES, hydrogens last, from a machine-learned potential, ±0.4 kJ/mol):

{"conformer": "1", "shape": "N10-N11-C12-O13 66°; N11-C12-O13-C14 72°; C12-O13-C14-N15 4°; C19-C20-O21-H36 -77°", "relative_energy_kj_per_mol": 0.0}
{"conformer": "2", "shape": "N10-N11-C12-O13 66°; N11-C12-O13-C14 72°; C12-O13-C14-N15 4°; C19-C20-O21-H36 -77°", "relative_energy_kj_per_mol": 0.6}
{"conformer": "3", "shape": "N10-N11-C12-O13 69°; N11-C12-O13-C14 75°; C12-O13-C14-N15 6°; C19-C20-O21-H36 -171°", "relative_energy_kj_per_mol": 3.1}
{"conformer": "4", "shape": "N10-N11-C12-O13 -87°; N11-C12-O13-C14 -174°; C12-O13-C14-N15 -2°; C19-C20-O21-H36 -73°", "relative_energy_kj_per_mol": 4.1}
{"conformer": "5", "shape": "N10-N11-C12-O13 95°; N11-C12-O13-C14 178°; C12-O13-C14-N15 2°; C19-C20-O21-H36 -78°", "relative_energy_kj_per_mol": 4.4}